A molecule relaxed and distorted, computed positions (Å). Atoms in the order of the SMILES, hydrogens last

O=[N+]([O-])[C@@H](F)Cc1ccc(Cl)cc1

Relaxed:
atom x y z
O1 1.934 2.032 0.446
N2 2.187 1.193 -0.389
O3 2.320 1.372 -1.591
C4 2.339 -0.250 0.041
F5 2.332 -0.289 1.390
C6 1.205 -1.071 -0.544
C7 -0.154 -0.548 -0.171
C8 -0.838 0.307 -1.033
C9 -2.084 0.818 -0.691
C10 -2.646 0.465 0.527
Cl11 -4.204 1.084 0.956
C12 -1.983 -0.383 1.405
C13 -0.738 -0.883 1.051
H14 3.315 -0.554 -0.329
H15 1.346 -2.088 -0.179
H16 1.333 -1.080 -1.625
H17 -0.396 0.580 -1.983
H18 -2.615 1.479 -1.359
H19 -2.440 -0.645 2.347
H20 -0.216 -1.540 1.731

1.924 eV higher:
atom x y z
O1 1.936 2.060 0.437
N2 2.233 1.149 -0.374
O3 2.319 1.322 -1.662
C4 2.360 -0.188 0.050
F5 2.369 -0.277 1.360
C6 1.243 -1.074 -0.585
C7 -0.120 -0.566 -0.045
C8 -0.831 0.337 -1.088
C9 -2.114 0.842 -0.644
C10 -2.660 0.474 0.530
Cl11 -4.129 1.083 0.917
C12 -1.967 -0.377 1.330
C13 -0.747 -0.878 1.062
H14 3.357 -0.542 -0.309
H15 1.361 -2.134 -0.288
H16 1.331 -1.106 -1.602
H17 -0.396 0.596 -2.022
H18 -2.668 1.476 -1.381
H19 -2.466 -0.645 2.388
H20 -0.269 -1.515 1.768